**Calculated conformers (isolated molecules, atoms numbered as in the SMILES, hydrogens last, ±0.4 kJ/mol)**

**C[C@@H]1CC[C@@H](N(C)C)O[C@H]1C(C)(C)[C@@H](N)C=O**

conformer,shape,relative energy (kJ/mol)
1,C4-C5-N6-C7 63°; O9-C10-C11-C12 78°; C10-C11-C14-N15 -177°; C11-C14-N15-H41 -144°; C11-C14-C16-O17 -113°; C1 on C2 equatorial; N6 on C5 equatorial; C11 on C10 equatorial,0.0
2,C4-C5-N6-C7 62°; O9-C10-C11-C12 -158°; C10-C11-C14-N15 177°; C11-C14-N15-H41 -112°; C11-C14-C16-O17 -124°; C1 on C2 equatorial; N6 on C5 equatorial; C11 on C10 equatorial; hydrogen bond N15-H···O17 2.12 Å,6.7
3,C4-C5-N6-C7 54°; O9-C10-C11-C12 -155°; C10-C11-C14-N15 -51°; C11-C14-N15-H41 -158°; C11-C14-C16-O17 75°; C1 on C2 equatorial; N6 on C5 equatorial; C11 on C10 equatorial,8.9
4,C4-C5-N6-C7 64°; O9-C10-C11-C12 -165°; C10-C11-C14-N15 -179°; C11-C14-N15-H41 85°; C11-C14-C16-O17 -99°; C1 on C2 equatorial; N6 on C5 equatorial; C11 on C10 equatorial,9.7
5,C4-C5-N6-C7 -172°; O9-C10-C11-C12 79°; C10-C11-C14-N15 64°; C11-C14-N15-H41 -173°; C11-C14-C16-O17 108°; C1 on C2 equatorial; N6 on C5 equatorial; C11 on C10 equatorial,12.7

**C[C@@H]1CC[C@@H](N(C)C)O[C@H]1C(C)(C)[C@H](N)C=O**

conformer,shape,relative energy (kJ/mol)
1,C4-C5-N6-C7 62°; O9-C10-C11-C12 -159°; C10-C11-C14-N15 -50°; C11-C14-N15-H41 -145°; C11-C14-C16-O17 133°; C1 on C2 equatorial; N6 on C5 equatorial; C11 on C10 equatorial; hydrogen bond N15-H···O17 2.16 Å,0.0
2,C4-C5-N6-C7 -173°; O9-C10-C11-C12 -52°; C10-C11-C14-N15 74°; C11-C14-N15-H41 -143°; C11-C14-C16-O17 132°; C1 on C2 equatorial; N6 on C5 equatorial; C11 on C10 equatorial; hydrogen bond N15-H···O17 2.13 Å,2.6
3,C4-C5-N6-C7 51°; O9-C10-C11-C12 -54°; C10-C11-C14-N15 73°; C11-C14-N15-H41 -139°; C11-C14-C16-O17 130°; C1 on C2 equatorial; N6 on C5 equatorial; C11 on C10 equatorial; hydrogen bond N15-H···O17 2.13 Å,14.4
4,C4-C5-N6-C7 63°; O9-C10-C11-C12 -45°; C10-C11-C14-N15 -60°; C11-C14-N15-H41 52°; C11-C14-C16-O17 2°; C1 on C2 equatorial; N6 on C5 equatorial; C11 on C10 equatorial; hydrogen bond N15-H···O9 2.26 Å,15.3

**C[C@@H]1CC[C@H](N(C)C)O[C@@H]1C(C)(C)[C@@H](N)C=O**

conformer,shape,relative energy (kJ/mol)
1,C4-C5-N6-C7 168°; O9-C10-C11-C12 -42°; C10-C11-C14-N15 -175°; C11-C14-N15-H41 -156°; C11-C14-C16-O17 -106°; C1 on C2 axial; N6 on C5 equatorial; C11 on C10 equatorial,0.0
2,C4-C5-N6-C7 171°; O9-C10-C11-C12 -173°; C10-C11-C14-N15 74°; C11-C14-N15-H41 -170°; C11-C14-C16-O17 105°; C1 on C2 axial; N6 on C5 equatorial; C11 on C10 equatorial; hydrogen bond N15-H···O9 2.03 Å,8.6
3,C4-C5-N6-C7 169°; O9-C10-C11-C12 -39°; C10-C11-C14-N15 -49°; C11-C14-N15-H41 -8°; C11-C14-C16-O17 102°; C1 on C2 axial; N6 on C5 equatorial; C11 on C10 equatorial; hydrogen bond N15-H···O9 2.06 Å,11.6
4,C4-C5-N6-C7 170°; O9-C10-C11-C12 67°; C10-C11-C14-N15 -50°; C11-C14-N15-H41 76°; C11-C14-C16-O17 88°; C1 on C2 axial; N6 on C5 equatorial; C11 on C10 equatorial,17.6
5,C4-C5-N6-C7 172°; O9-C10-C11-C12 179°; C10-C11-C14-N15 61°; C11-C14-N15-H41 -163°; C11-C14-C16-O17 18°; C1 on C2 axial; N6 on C5 equatorial; C11 on C10 equatorial; hydrogen bond N15-H···O9 1.95 Å,18.2